Isomers (computed, gas phase, 298.15 K)

C11H14O2 (±0.2 kcal/mol):

isomer: relative enthalpy (kcal/mol)
- C/C(=C\Oc1ccccc1)CCO: 0.0
- C/C(=C/Oc1ccccc1)CCO: 0.4

C9H9FO (±0.5 kcal/mol):

- Cc1ccc(CC(=O)F)cc1: 0.0
- C[C@H](C=O)c1ccc(F)cc1: 18.6
- O=CCCc1ccc(F)cc1: 19.3
- O=CC[C@H](F)c1ccccc1: 19.9
- OC/C=C/c1ccc(F)cc1: 29.4
- O[C@H](/C=C/F)c1ccccc1: 32.6
- CO/C=C/c1ccc(F)cc1: 35.8
- C=COCc1ccc(F)cc1: 37.4
- FC/C=C/Oc1ccccc1: 38.1
- F[C@H](c1ccccc1)[C@H]1CO1: 43.3
- CC#C[C@H](F)Cc1ccco1: 66.6
- C=C/C=C(\CF)C(=O)C#CC: 79.2

C4H8BrNO (±0.17 kcal/mol):

- CC/C(CBr)=N\O: 0.0
- CC/C(CBr)=N/O: 0.9